**Bonds broken and formed (calculated, gas phase, 298.15 K, bond dissociation enthalpies in kJ/mol, ±2 kJ/mol)**

C#CCC(C)CC + CCl -> CCC(C)CC + C#CCl; broken C-C in C#CCC(C)CC 526.8, C-Cl in CCl 349.7; formed C-C in CCC(C)CC 372.1, C-Cl in C#CCl 458.6; ΔH 876.5 - 830.7 = 45.8 kJ/mol